Calculated conformers (gas phase, atoms numbered as in the SMILES, hydrogens last, ±0.4 kJ/mol):

**COC/C=C/C=C\[N+](=O)[O-]**

conformer: shape, energy above the lowest (kJ/mol)
1: C1-O2-C3-C4 -180°; O2-C3-C4-C5 0°; C4-C5-C6-C7 -180°; C6-C7-N8-O9 179°, 0.0
2: C1-O2-C3-C4 -71°; O2-C3-C4-C5 125°; C4-C5-C6-C7 180°; C6-C7-N8-O9 177°, 0.8
3: C1-O2-C3-C4 177°; O2-C3-C4-C5 132°; C4-C5-C6-C7 -180°; C6-C7-N8-O9 -179°, 1.0
4: C1-O2-C3-C4 -82°; O2-C3-C4-C5 -7°; C4-C5-C6-C7 -178°; C6-C7-N8-O9 -175°, 2.2
5: C1-O2-C3-C4 180°; O2-C3-C4-C5 -1°; C4-C5-C6-C7 40°; C6-C7-N8-O9 36°, 22.5

**COC/C=C\C=C\[N+](=O)[O-]**

1: C1-O2-C3-C4 178°; O2-C3-C4-C5 135°; C4-C5-C6-C7 177°; C6-C7-N8-O9 0°, 0.0
2: C1-O2-C3-C4 -73°; O2-C3-C4-C5 122°; C4-C5-C6-C7 179°; C6-C7-N8-O9 -1°, 0.1
3: C1-O2-C3-C4 -75°; O2-C3-C4-C5 -20°; C4-C5-C6-C7 178°; C6-C7-N8-O9 1°, 1.9
4: C1-O2-C3-C4 82°; O2-C3-C4-C5 132°; C4-C5-C6-C7 179°; C6-C7-N8-O9 2°, 6.7
5: C1-O2-C3-C4 180°; O2-C3-C4-C5 88°; C4-C5-C6-C7 -36°; C6-C7-N8-O9 -179°, 7.4